# Tautomeric equilibria (calculated, isolated molecules, 298.15 K, ±0.5 kcal/mol)

| tautomer A | tautomer B | ΔH (A to B) (kcal/mol) | ΔG (A to B) (kcal/mol) |
| --- | --- | --- | --- |
| COCCC(N)(O)CC(C)=O | C=C(O)CC(N)(O)CCOC | 7.6 | 8.8 |
| COCCC(N)(O)CC(C)=O | COCCC(N)(O)C=C(C)O | 9.2 | 9.3 |
| CP(CC#N)n1cncc1S | CP(CC#N)N1C=NCC1=S | 2.1 | 2.5 |
| C#Cc1cc(N)[nH]n1 | C#Cc1cc(=N)[nH][nH]1 | 19.3 | 20.0 |
| C#Cc1cc(N)[nH]n1 | C#Cc1cc(N)n[nH]1 | -3.1 | -2.8 |
| C#Cc1cc(N)[nH]n1 | C#CC1=NNC(=N)C1 | 12.1 | 11.9 |
| C#Cc1cc(N)[nH]n1 | C#CC1=NN=C(N)C1 | 12.2 | 12.4 |
| CS(=O)c1ccc(S)[nH]1 | CS(=O)C1=CCC(S)=N1 | 12.0 | 12.1 |
| CS(=O)c1ccc(S)[nH]1 | CS(=O)C1=NC(S)=CC1 | 15.3 | 14.6 |
| CS(=O)c1ccc(S)[nH]1 | CS(=O)C1=CCC(=S)N1 | 7.0 | 7.2 |
| CS(=O)c1ccc(S)[nH]1 | CS(=O)C1=NC(=S)CC1 | 13.0 | 12.7 |
| C=CCC(=S)Cc1cccs1 | CC=CC(=S)Cc1cccs1 | -5.6 | -5.6 |
| C=CCC(=S)Cc1cccs1 | CC=CC(S)=Cc1cccs1 | -7.1 | -7.2 |
| C=CCC(=S)Cc1cccs1 | C=CC=C(S)Cc1cccs1 | -4.8 | -4.7 |
| C=CCC(=S)Cc1cccs1 | C=CCC(S)=Cc1cccs1 | -1.8 | -1.6 |
| C=CCNC(=O)NCC1CC1 | C=CCN=C(O)NCC1CC1 | 16.5 | 16.4 |
| C=CCNC(=O)NCC1CC1 | C=CCNC(O)=NCC1CC1 | 17.3 | 17.3 |